Reaction energies (computed, isolated molecules, 298.15 K, ±3 kJ/mol)

{"reaction": "C#CCC(C=O)C=Cc1ccco1 + O ⇌ C#CCC(C=O)CC(O)c1ccco1", "reaction_enthalpy_kj_per_mol": -24.8, "delta_g_kj_per_mol": 25.4, "log10_k": -4.5}
{"reaction": "C#CCC(C=O)C=Cc1ccco1 + [H][H] ⇌ C=CCC(C=O)C=Cc1ccco1", "reaction_enthalpy_kj_per_mol": -165.3, "delta_g_kj_per_mol": -128.3, "log10_k": 22.5}
{"reaction": "C#CCC(C=O)C=Cc1ccco1 + CN ⇌ C#CCC(C=Cc1ccco1)C=NC + O", "reaction_enthalpy_kj_per_mol": -19.7, "delta_g_kj_per_mol": -13.5, "log10_k": 2.4}
{"reaction": "C#CCC(C=O)C=Cc1ccco1 + Cl ⇌ C#CCC(C=O)CC(Cl)c1ccco1", "reaction_enthalpy_kj_per_mol": -38.7, "delta_g_kj_per_mol": 6.7, "log10_k": -1.2}
{"reaction": "C#CCC(C=O)C=Cc1ccco1 + ClCl ⇌ C#CCC(C=O)C=Cc1ccc(Cl)o1 + Cl", "reaction_enthalpy_kj_per_mol": -110.9, "delta_g_kj_per_mol": -107.8, "log10_k": 18.9}
{"reaction": "C#CCC(C=O)C=Cc1ccco1 + NO ⇌ C#CCC(C=Cc1ccco1)C=NO + O", "reaction_enthalpy_kj_per_mol": -51.4, "delta_g_kj_per_mol": -44.0, "log10_k": 7.7}
{"reaction": "C#CCC(C=O)C=Cc1ccco1 + ClCl ⇌ C#CCC(C=O)C=Cc1occc1Cl + Cl", "reaction_enthalpy_kj_per_mol": -108.5, "delta_g_kj_per_mol": -104.9, "log10_k": 18.4}
{"reaction": "C#CCC(C=O)C=Cc1ccco1 + C=CC=C ⇌ C#CCC(C=O)C1CC=CCC1c1ccco1", "reaction_enthalpy_kj_per_mol": -151.5, "delta_g_kj_per_mol": -86.4, "log10_k": 15.1}
{"reaction": "C=C(C)C(C=O)C=CCC(=O)O + C#N ⇌ C=C(C)C(C=CCC(=O)O)C(O)C#N", "reaction_enthalpy_kj_per_mol": -58.4, "delta_g_kj_per_mol": -9.8, "log10_k": 1.7}
{"reaction": "C=C(C)C(C=O)C=CCC(=O)O + [H][H] ⇌ C=C(C)C(C=CCC(=O)O)CO", "reaction_enthalpy_kj_per_mol": -74.7, "delta_g_kj_per_mol": -36.9, "log10_k": 6.5}
{"reaction": "C=C(C)C(C=O)C=CCC(=O)O + O ⇌ C=C(C)C(C=O)C(O)CCC(=O)O", "reaction_enthalpy_kj_per_mol": -52.0, "delta_g_kj_per_mol": 1.2, "log10_k": -0.2}
{"reaction": "C=C(C)C(C=O)C=CCC(=O)O + [H][H] ⇌ C=C(C)C(C=O)CCCC(=O)O", "reaction_enthalpy_kj_per_mol": -125.5, "delta_g_kj_per_mol": -87.2, "log10_k": 15.3}
{"reaction": "C=C(C)C(C=O)C=CCC(=O)O + NO ⇌ C=C(C)C(C=CCC(=O)O)C=NO + O", "reaction_enthalpy_kj_per_mol": -49.6, "delta_g_kj_per_mol": -41.9, "log10_k": 7.3}
{"reaction": "C=C(C)C(C=O)C=CCC(=O)O + [H][H] ⇌ CC(C)C(C=O)C=CCC(=O)O", "reaction_enthalpy_kj_per_mol": -120.5, "delta_g_kj_per_mol": -83.3, "log10_k": 14.6}
{"reaction": "C=C(C)C(C=O)C=CCC(=O)O + OO ⇌ C=C(C)C(C=CCC(=O)O)C(=O)O + O", "reaction_enthalpy_kj_per_mol": -368.3, "delta_g_kj_per_mol": -361.7, "log10_k": 63.4}
{"reaction": "C=C(C)C(C=O)C=CCC(=O)O + BrBr ⇌ C=C(C)C(C=O)C(Br)C(Br)CC(=O)O", "reaction_enthalpy_kj_per_mol": -115.7, "delta_g_kj_per_mol": -62.7, "log10_k": 11.0}